Computed forces (±0.009 eV/Å), one bond to hydrogen stretched or pressed. Atoms in the order of the SMILES, hydrogens last

molecule	bond	relaxed length (Å)	length (Å)	force on H, away from its neighbour (eV/Å)	energy above the relaxed shape (eV)
Cc1ccc([C@H](N)C(=O)NC[SiH3])cc1	C1–H16	1.08	1.00	3.75	0.15